**Proton affinities (computed, isolated molecules, 298.15 K, from a machine-learned potential, ±1.9 kJ/mol)**

**BrN1C=CCC1**

ion formed	atom	proton affinity (kJ/mol)
Br[NH+]1C=CCC1	N	883.2

**C#CCN1C=CCC1**

ion formed	atom	proton affinity (kJ/mol)
C#CC[NH+]1C=CCC1	N	929.5

**C1=CN(C2CCC2)CC1**

ion formed	atom	proton affinity (kJ/mol)
C1=C[NH+](C2CCC2)CC1	N	953.1

**C1=CN(C2CO2)CC1**

ion formed	atom	proton affinity (kJ/mol)
C1=C[NH+](C2CO2)CC1	N	909.6

**C1=CN(Cc2ccccc2)CC1**

ion formed	atom	proton affinity (kJ/mol)
C1=C[NH+](Cc2ccccc2)CC1	N	952.9

**C1=CN(Oc2ccccc2)CC1**

ion formed	atom	proton affinity (kJ/mol)
C1=C[NH+](Oc2ccccc2)CC1	N	910.2

**C1=CN(c2ccco2)CC1**

ion formed	atom	proton affinity (kJ/mol)
C1=C[NH+](c2ccco2)CC1	N	899.0

**C1=CNCC1**

ion formed	atom	proton affinity (kJ/mol)
C1=C[NH2+]CC1	N	914.6

**C=C(C)N1C=CCC1**

ion formed	atom	proton affinity (kJ/mol)
C=C(C)[NH+]1C=CCC1	N	921.7

**CC(=O)N1C=CCC1**

ion formed	atom	proton affinity (kJ/mol)
CC(=[OH+])N1C=CCC1	O	915.5